Bonds broken and formed, computed (gas phase, 298.15 K, bond dissociation enthalpies in kcal/mol, ±0.5 kcal/mol)

COc1cccnc1C(=O)O + Cl (hydrogen chloride) -> COc1cccnc1Cl + O=CO (formic acid)
Broken: C-C in COc1cccnc1C(=O)O 96.7, Cl-H in Cl (hydrogen chloride) 103.0
Formed: C-Cl in COc1cccnc1Cl 89.8, C-H in O=CO (formic acid) 98.4
ΔH = 199.7 - 188.2 = 11.5 kcal/mol